**Computed bond dissociation enthalpy by substituent (gas phase, 298.15 K, ±2 kJ/mol)**

| substituent | molecule | product | bond dissociation enthalpy (kJ/mol) |
| --- | --- | --- | --- |
| H | CNC(=O)NCC(=O)OC | C[NH] + COC(=O)CN[C]=O | 395 |
| ethyl | CCCNC(=O)NCC(=O)OC | CCC[NH] + COC(=O)CN[C]=O | 395 |
| ethynyl | C#CCNC(=O)NCC(=O)OC | C#CC[NH] + COC(=O)CN[C]=O | 395 |
| vinyl | C=CCNC(=O)NCC(=O)OC | C=CC[NH] + COC(=O)CN[C]=O | 396 |
| fluoro | COC(=O)CNC(=O)NCF | COC(=O)CN[C]=O + [NH]CF | 396 |
| cyclopropyl | COC(=O)CNC(=O)NCC1CC1 | COC(=O)CN[C]=O + [NH]CC1CC1 | 397 |
| carboxy | COC(=O)CNC(=O)NCC(=O)O | COC(=O)CN[C]=O + [NH]CC(=O)O | 397 |
| mercapto | COC(=O)CNC(=O)NCS | COC(=O)CN[C]=O + [NH]CS | 397 |
| methoxycarbonyl | COC(=O)CNC(=O)NCC(=O)OC | COC(=O)C[NH] + COC(=O)CN[C]=O | 398 |
| aminomethyl | COC(=O)CNC(=O)NCCN | COC(=O)CN[C]=O + [NH]CCN | 398 |
| cyano | COC(=O)CNC(=O)NCC#N | COC(=O)CN[C]=O + N#CC[NH] | 398 |
| chloro | COC(=O)CNC(=O)NCCl | COC(=O)CN[C]=O + [NH]CCl | 399 |
| bromo | COC(=O)CNC(=O)NCBr | COC(=O)CN[C]=O + [NH]CBr | 400 |
| acetyl | COC(=O)CNC(=O)NCC(C)=O | COC(=O)CN[C]=O + CC(=O)C[NH] | 401 |
| methoxy | COCNC(=O)NCC(=O)OC | COC[NH] + COC(=O)CN[C]=O | 401 |
| benzyl | COC(=O)CNC(=O)NCCc1ccccc1 | COC(=O)CN[C]=O + [NH]CCc1ccccc1 | 403 |
| methylsulfonyl | COC(=O)CNC(=O)NCS(C)(=O)=O | COC(=O)CN[C]=O + CS(=O)(=O)C[NH] | 404 |
| dimethylamino | COC(=O)CNC(=O)NCN(C)C | COC(=O)CN[C]=O + CN(C)C[NH] | 406 |
| hydroxy | COC(=O)CNC(=O)NCO | COC(=O)CN[C]=O + [NH]CO | 406 |
| acetamido | COC(=O)CNC(=O)NCNC(C)=O | COC(=O)CN[C]=O + CC(=O)NC[NH] | 411 |

| substituent | molecule | product | bond dissociation enthalpy (kJ/mol) |
| --- | --- | --- | --- |
| tert-butyl | CC(=O)CNc1cccc(C(C)(C)C)c1 | CC(=O)CNc1c[c]cc(C(C)(C)C)c1 + [H] | 469 |
| isopropyl | CC(=O)CNc1cccc(C(C)C)c1 | CC(=O)CNc1c[c]cc(C(C)C)c1 + [H] | 469 |
| ethyl | CCc1cccc(NCC(C)=O)c1 | CCc1c[c]cc(NCC(C)=O)c1 + [H] | 469 |
| methylthio | CSc1cccc(NCC(C)=O)c1 | CSc1c[c]cc(NCC(C)=O)c1 + [H] | 470 |
| amino | CC(=O)CNc1cccc(N)c1 | CC(=O)CNc1c[c]cc(N)c1 + [H] | 470 |
| methoxy | COc1cccc(NCC(C)=O)c1 | COc1c[c]cc(NCC(C)=O)c1 + [H] | 470 |
| cyclopropyl | CC(=O)CNc1cccc(C2CC2)c1 | CC(=O)CNc1c[c]cc(C2CC2)c1 + [H] | 470 |
| aminomethyl | CC(=O)CNc1cccc(CN)c1 | CC(=O)CNc1c[c]cc(CN)c1 + [H] | 470 |
| mercapto | CC(=O)CNc1cccc(S)c1 | CC(=O)CNc1c[c]cc(S)c1 + [H] | 470 |
| vinyl | C=Cc1cccc(NCC(C)=O)c1 | C=Cc1c[c]cc(NCC(C)=O)c1 + [H] | 470 |
| bromo | CC(=O)CNc1cccc(Br)c1 | CC(=O)CNc1c[c]cc(Br)c1 + [H] | 471 |
| hydroxy | CC(=O)CNc1cccc(O)c1 | CC(=O)CNc1c[c]cc(O)c1 + [H] | 471 |
| acetamido | CC(=O)CNc1cccc(NC(C)=O)c1 | CC(=O)CNc1c[c]cc(NC(C)=O)c1 + [H] | 471 |
| carbamoyl | CC(=O)CNc1cccc(C(N)=O)c1 | CC(=O)CNc1c[c]cc(C(N)=O)c1 + [H] | 471 |
| chloro | CC(=O)CNc1cccc(Cl)c1 | CC(=O)CNc1c[c]cc(Cl)c1 + [H] | 471 |
| ethynyl | C#Cc1cccc(NCC(C)=O)c1 | C#Cc1c[c]cc(NCC(C)=O)c1 + [H] | 471 |
| fluoro | CC(=O)CNc1cccc(F)c1 | CC(=O)CNc1c[c]cc(F)c1 + [H] | 472 |
| acetoxy | CC(=O)CNc1cccc(OC(C)=O)c1 | CC(=O)CNc1c[c]cc(OC(C)=O)c1 + [H] | 472 |
| carboxy | CC(=O)CNc1cccc(C(=O)O)c1 | CC(=O)CNc1c[c]cc(C(=O)O)c1 + [H] | 472 |
| methylsulfonyl | CC(=O)CNc1cccc(S(C)(=O)=O)c1 | CC(=O)CNc1c[c]cc(S(C)(=O)=O)c1 + [H] | 472 |